Calculated positions (Å) and forces (kcal/mol/Å, ±0.2), distorted molecules. Atoms in the order of the SMILES, hydrogens last

C=Cc1cc(-c2ccc(N)cc2)on1

Energy above the relaxed shape: 60.4 kcal/mol

atom,x (Å),y (Å),z (Å),Fx (kcal/mol/Å),Fy (kcal/mol/Å),Fz (kcal/mol/Å)
C1,4.428,1.741,1.287,124.4,-69.1,52.3
C2,4.118,0.438,1.345,88.7,-9.7,10.1
C3,2.909,-0.095,0.964,-56.8,-42.9,-25.4
C4,1.765,0.581,0.490,-41.9,66.0,1.8
C5,0.771,-0.303,0.301,17.1,-95.8,-2.4
C6,-0.660,-0.454,-0.124,72.9,101.7,-1.4
C7,-1.308,-1.632,-0.202,-24.7,20.8,-12.3
C8,-2.635,-1.477,-0.656,-21.1,-119.2,5.2
C9,-3.311,-0.321,-1.011,149.7,-39.5,51.9
N10,-4.554,-0.403,-1.327,-150.5,3.7,-74.1
C11,-2.493,0.844,-0.870,-124.4,40.8,-60.1
C12,-1.227,0.856,-0.546,23.9,-139.8,42.9
O13,1.418,-1.589,0.532,-27.8,23.9,-3.9
N14,2.715,-1.414,0.943,-9.0,25.1,1.1
H15,5.484,2.053,1.619,-38.3,-14.8,-14.8
H16,3.869,2.521,1.083,-74.0,74.4,-26.7
H17,4.907,-0.393,1.556,-29.6,43.6,-2.2
H18,1.545,1.677,0.407,18.6,-27.6,4.4
H19,-0.775,-2.548,0.034,-13.9,0.3,-1.1
H20,-3.179,-2.555,-0.713,17.7,63.8,-1.7
H21,-4.883,0.368,-1.905,-0.9,-0.7,10.9
H22,-5.023,-1.267,-1.743,39.1,31.4,29.4
H23,-3.047,1.749,-1.227,18.9,-7.3,13.0
H24,-0.640,1.649,-0.397,41.9,71.0,3.2

C#C[C@@H]1CCC[C@H](N[N+](=O)[O-])C1

Energy above the relaxed shape: 138.5 kcal/mol

atom,x (Å),y (Å),z (Å),Fx (kcal/mol/Å),Fy (kcal/mol/Å),Fz (kcal/mol/Å)
C1,0.220,3.238,-2.299,1.5,44.2,-34.1
C2,-0.188,2.142,-1.916,61.0,169.1,-72.5
C3,-0.298,1.012,-1.222,-41.1,-83.4,21.4
C4,-1.444,1.139,-0.329,206.9,-137.0,224.7
C5,-1.652,-0.280,0.616,-136.5,59.3,-107.0
C6,-0.452,-0.833,1.173,-22.3,30.8,154.5
C7,0.593,-1.018,0.172,53.2,122.8,-15.3
N8,1.914,-1.402,0.675,-37.9,-27.6,3.9
N9,1.783,-2.653,1.234,55.4,-134.9,17.2
O10,2.693,-2.962,2.072,-50.3,31.4,-31.1
O11,1.020,-3.640,0.757,39.7,107.3,25.3
C12,0.906,0.536,-0.567,56.4,-151.6,-65.9
H13,0.505,4.286,-2.820,-22.2,-76.7,37.9
H14,-0.660,0.317,-1.938,1.9,-35.1,-18.7
H15,-2.200,1.388,-0.734,-231.4,74.1,-115.5
H16,-1.194,1.661,0.579,1.6,39.0,-5.6
H17,-1.973,-0.968,-0.141,-12.4,-17.9,-15.6
H18,-2.777,0.001,1.088,82.3,-24.4,1.3
H19,-0.330,0.012,2.059,30.4,-43.8,-42.3
H20,-0.737,-1.734,1.822,16.6,18.2,-27.4
H21,0.281,-1.658,-0.595,-3.5,-24.8,-23.6
H22,2.438,-0.830,1.361,-18.9,-7.5,-13.4
H23,1.787,0.225,-1.430,-54.3,26.1,56.8
H24,1.315,1.151,0.132,23.9,42.4,45.0

CC(=O)N1C[C@@H]1[C@@H]1CO1

Energy above the relaxed shape: 81.8 kcal/mol

atom,x (Å),y (Å),z (Å),Fx (kcal/mol/Å),Fy (kcal/mol/Å),Fz (kcal/mol/Å)
C1,0.710,-2.274,0.065,-10.4,-87.7,39.5
C2,-0.433,-1.631,0.900,204.0,106.2,-266.6
O3,-0.932,-2.267,1.639,-160.1,-96.9,197.1
N4,-0.541,-0.278,0.255,-107.1,-136.6,8.6
C5,-1.015,0.673,1.114,-36.1,57.2,141.6
C6,0.353,0.698,0.502,15.2,61.5,3.2
C7,0.638,1.583,-0.651,-21.9,117.8,119.3
C8,-0.238,1.690,-1.818,-71.6,-39.3,17.7
O9,1.008,1.068,-1.780,79.5,-29.5,-93.6
H10,0.921,-1.866,-0.855,0.8,24.6,-47.7
H11,0.515,-3.457,-0.057,5.5,63.7,6.6
H12,1.632,-2.228,0.621,8.7,1.2,10.9
H13,-1.036,0.408,2.326,13.5,3.6,-69.1
H14,-1.910,1.351,1.129,25.0,-11.6,-38.6
H15,1.134,0.507,1.172,29.0,-3.3,18.8
H16,1.024,2.642,-0.156,-3.0,-54.8,-42.3
H17,-0.469,2.601,-2.390,16.7,-12.1,7.2
H18,-1.011,0.858,-1.765,12.3,35.9,-12.6